Vibrations of O=C1O[C@@H](S)C[C@H]1C(F)(F)F, C5H5F3O2S (calculated, gas phase, harmonic)

Vibrational wavenumbers, cm⁻¹: 51, 68, 103, 143, 222, 242, 261, 322, 327, 409, 473, 526, 565, 598, 610, 680, 734, 824, 827, 908, 944, 965, 1023, 1063, 1119, 1154, 1183, 1215, 1232, 1289, 1301, 1311, 1348, 1365, 1418, 1499, 1868, 2712, 3068, 3084, 3090, 3155
Zero-point energy: 2.808 eV
Entropy at 298.15 K (vibrations below 60 cm^-1 counted as 60): 421.1 J/(mol K)
Rotational constants (GHz): 1.770, 0.612, 0.514